**Calculated enthalpies of isomers (isolated molecules, 298.15 K)**

C5H6BrNO3 (±0.009 eV):

| isomer | ΔH relative to the lowest isomer listed (eV) |
| --- | --- |
| COC(=O)[C@H]1NC(=O)[C@@H]1Br | 0.000 |
| COC(=O)[C@H]1NC(=O)[C@H]1Br | 0.003 |

C8H11NO4 (±0.01 eV):

| isomer | ΔH relative to the lowest isomer listed (eV) |
| --- | --- |
| C=C(C)/C=N/OC(=O)COC(C)=O | 0.000 |
| C=C(C)/C=N\OC(=O)COC(C)=O | 0.161 |

C9H14FN (±0.009 eV):

| isomer | ΔH relative to the lowest isomer listed (eV) |
| --- | --- |
| C=C[C@H](CF)N/C=C\C1CC1 | 0.000 |
| C=C[C@H](CF)N/C=C/C1CC1 | 0.021 |

C10H17BrN6O4S2 (±0.014 eV):

| isomer | ΔH relative to the lowest isomer listed (eV) |
| --- | --- |
| CO[C@H](O[C@H]1SC[C@@H](NN)C[C@H]1S(N)(=O)=O)c1nncnc1Br | 0.000 |
| CO[C@H](O[C@H]1SC[C@H](NN)C[C@@H]1S(N)(=O)=O)c1nncnc1Br | 0.074 |
| CO[C@H](O[C@H]1SC[C@@H](NN)C[C@@H]1S(N)(=O)=O)c1nncnc1Br | 0.176 |
| CO[C@H](O[C@@H]1SC[C@H](NN)C[C@H]1S(N)(=O)=O)c1nncnc1Br | 0.179 |

C11H12ClNO (±0.01 eV):

| isomer | ΔH relative to the lowest isomer listed (eV) |
| --- | --- |
| C=C[C@H](Cl)O/C=C\c1ccc(N)cc1 | 0.000 |
| C=C[C@H](Cl)O/C=C/c1ccc(N)cc1 | 0.031 |

C10H10FNO (±0.02 eV):

| isomer | ΔH relative to the lowest isomer listed (eV) |
| --- | --- |
| Nc1ccc(C(=C=O)CCF)cc1 | 0.000 |
| Nc1ccc(CC(=C=O)CF)cc1 | 0.039 |
| C=C[C@H](OC=N)c1ccc(F)cc1 | 0.292 |
| C=C(F)CO/C=C\c1ccncc1 | 0.914 |
| C=C(CO/C=C\F)c1ccncc1 | 1.246 |
| C=CC/C(=N\O)c1ccc(F)cc1 | 1.299 |

C17H18N2O5 (±0.04 eV):

| isomer | ΔH relative to the lowest isomer listed (eV) |
| --- | --- |
| CNC(=O)c1cc(C(=O)O)c(OC)c2cc(N(C)C)cc(C=O)c12 | 0.000 |
| NC(=O)c1cc(C#C[C@]2(N)CCC[C@@H]3OCO[C@@H]32)ccc1C(=O)O | 0.791 |
| C#CCOC(=O)[C@]1(OC)N[C@@H](C(=O)NC(C)=O)Cc2ccccc21 | 1.144 |
| CCOCOc1c(O)cc(C(=O)OC)cc1/N=N/c1ccccc1 | 1.608 |
| O=C(OCNO)c1cccc(Oc2cnc3c(c2)CCOCC3)c1 | 1.976 |
| CC(C)(COCC(=O)Oc1ccccc1)c1ccc([N+](=O)[O-])cn1 | 2.864 |

C11H11NO2S (±0.011 eV):

| isomer | ΔH relative to the lowest isomer listed (eV) |
| --- | --- |
| Cc1ccc([C@H]2C(=O)NC(=O)[C@@H]2S)cc1 | 0.000 |
| Cc1ccc([C@H]2C(=O)NC(=O)[C@H]2S)cc1 | 0.032 |